# Calculated tautomeric equilibria (isolated molecules, 298.15 K, ±0.5 kcal/mol)

{"tautomer_a": "COCC1CCC(c2ccc(C#N)cc2)C1=O", "tautomer_b": "COCC1CCC(c2ccc(C#N)cc2)=C1O", "delta_h_a_to_b_kcal_per_mol": 3.0, "delta_g_a_to_b_kcal_per_mol": 3.2}
{"tautomer_a": "COCC1CCC(c2ccc(C#N)cc2)C1=O", "tautomer_b": "COCC1=C(O)C(c2ccc(C#N)cc2)CC1", "delta_h_a_to_b_kcal_per_mol": 7.9, "delta_g_a_to_b_kcal_per_mol": 7.5}
{"tautomer_a": "N#CCOC(=O)c1cccc(S)c1", "tautomer_b": "N#CCOC(=O)C1=CC=CC(=S)C1", "delta_h_a_to_b_kcal_per_mol": 24.9, "delta_g_a_to_b_kcal_per_mol": 24.8}
{"tautomer_a": "CC(C)c1ncccc1C1CC1", "tautomer_b": "CC(C)=C1NC=CC=C1C1CC1", "delta_h_a_to_b_kcal_per_mol": 26.2, "delta_g_a_to_b_kcal_per_mol": 25.8}
{"tautomer_a": "CC(=O)N1CC(Br)CC1=O", "tautomer_b": "C=C(O)N1CC(Br)C=C1O", "delta_h_a_to_b_kcal_per_mol": 42.0, "delta_g_a_to_b_kcal_per_mol": 42.1}
{"tautomer_a": "CC(=O)N1CC(Br)CC1=O", "tautomer_b": "CC(=O)N1CC(Br)C=C1O", "delta_h_a_to_b_kcal_per_mol": 15.3, "delta_g_a_to_b_kcal_per_mol": 15.3}
{"tautomer_a": "CC(=O)N1CC(Br)CC1=O", "tautomer_b": "C=C(O)N1CC(Br)CC1=O", "delta_h_a_to_b_kcal_per_mol": 17.5, "delta_g_a_to_b_kcal_per_mol": 18.0}
{"tautomer_a": "CSCC=CCC(N)=O", "tautomer_b": "CSCC=CCC(=N)O", "delta_h_a_to_b_kcal_per_mol": 12.4, "delta_g_a_to_b_kcal_per_mol": 12.2}
{"tautomer_a": "CSCC=CCC(N)=O", "tautomer_b": "CSCC=CC=C(N)O", "delta_h_a_to_b_kcal_per_mol": 18.4, "delta_g_a_to_b_kcal_per_mol": 18.1}
{"tautomer_a": "C=CC1CCC(=O)C(S(C)(=O)=O)C1", "tautomer_b": "C=CC1CCC(O)=C(S(C)(=O)=O)C1", "delta_h_a_to_b_kcal_per_mol": 2.4, "delta_g_a_to_b_kcal_per_mol": 2.7}
{"tautomer_a": "C=CC1CCC(=O)C(S(C)(=O)=O)C1", "tautomer_b": "C=CC1CC=C(O)C(S(C)(=O)=O)C1", "delta_h_a_to_b_kcal_per_mol": 7.3, "delta_g_a_to_b_kcal_per_mol": 7.4}
{"tautomer_a": "O=C(OCS)C(O)C1CC1", "tautomer_b": "O=C(C1CC1)C(O)OCS", "delta_h_a_to_b_kcal_per_mol": 10.1, "delta_g_a_to_b_kcal_per_mol": 9.7}
{"tautomer_a": "O=C(OCS)C(O)C1CC1", "tautomer_b": "OC(=C1CC1)C(O)OCS", "delta_h_a_to_b_kcal_per_mol": 34.7, "delta_g_a_to_b_kcal_per_mol": 33.9}
{"tautomer_a": "O=C(OCS)C(O)C1CC1", "tautomer_b": "OC(OCS)=C(O)C1CC1", "delta_h_a_to_b_kcal_per_mol": 27.1, "delta_g_a_to_b_kcal_per_mol": 26.5}
{"tautomer_a": "CCc1c[nH]c(OC)n1", "tautomer_b": "CCc1cnc(OC)[nH]1", "delta_h_a_to_b_kcal_per_mol": 0.9, "delta_g_a_to_b_kcal_per_mol": 0.8}
{"tautomer_a": "C=CC(C=O)OC=COC(F)(F)F", "tautomer_b": "C=CC(=CO)OC=COC(F)(F)F", "delta_h_a_to_b_kcal_per_mol": 1.0, "delta_g_a_to_b_kcal_per_mol": 1.1}
{"tautomer_a": "N#Cc1ccc(O)o1", "tautomer_b": "N#CC1=CCC(=O)O1", "delta_h_a_to_b_kcal_per_mol": -6.7, "delta_g_a_to_b_kcal_per_mol": -6.7}
{"tautomer_a": "CC(C)(C)CC(O)C(=O)NCN", "tautomer_b": "CC(C)(C)C=C(O)C(O)NCN", "delta_h_a_to_b_kcal_per_mol": 24.9, "delta_g_a_to_b_kcal_per_mol": 25.9}
{"tautomer_a": "CC(C)(C)CC(O)C(=O)NCN", "tautomer_b": "CC(C)(C)CC(O)=C(O)NCN", "delta_h_a_to_b_kcal_per_mol": 23.2, "delta_g_a_to_b_kcal_per_mol": 23.8}
{"tautomer_a": "CC(C)(C)CC(O)C(=O)NCN", "tautomer_b": "CC(C)(C)CC(=O)C(O)NCN", "delta_h_a_to_b_kcal_per_mol": 14.7, "delta_g_a_to_b_kcal_per_mol": 14.6}
{"tautomer_a": "CC(C)(C)CC(O)C(=O)NCN", "tautomer_b": "CC(C)(C)CC(O)C(O)=NCN", "delta_h_a_to_b_kcal_per_mol": 12.0, "delta_g_a_to_b_kcal_per_mol": 13.2}